Reaction enthalpies from bond strengths, computed (isolated molecules, 298.15 K, bond dissociation enthalpies in kJ/mol, machine-learned potential, ±1.8 kJ/mol)

C=CCC=S + F (hydrogen fluoride) → FC=S + C=CC (propene): ΔH 30.7 kJ/mol
  broken: C-C in C=CCC=S 292.4, F-H in F (hydrogen fluoride) 570.3
  formed: C-F in FC=S 466.4, C-H in C=CC (propene) 365.6